## Reaction energies (calculated, gas phase, 298.15 K, from a machine-learned potential, ±0.5 kcal/mol)

reaction: type | heat of reaction (kcal/mol) | ΔG (kcal/mol)
- [SiH3]c1cncs1 + chlorine, ClCl -> [SiH3]c1cnc(Cl)s1 + hydrogen chloride, Cl: chlorination of the aromatic ring | -26.7 | -26.2